# Geometry of N=C(Br)C[C@@H]1CO1, C4H6BrNO, calculated (gas phase, Å, at the energy minimum)

Rotational constants (GHz): 2.999, 1.101, 0.845

13
N=C(Br)C[C@@H]1CO1
C 1.011 -0.293 -1.651
H 1.259 1.193 -0.057
H 1.309 0.390 -2.434
O 2.049 -0.648 -0.730
H 0.363 -1.109 -1.945
C -1.203 0.278 0.929
Br -2.369 0.201 -0.625
H 0.568 -0.502 1.724
C 0.978 0.167 -0.266
N -1.501 0.920 1.962
H -0.138 -1.500 0.436
C 0.076 -0.480 0.753
H -2.403 1.383 1.903